## Conformers, computed (isolated molecules, atoms numbered as in the SMILES, hydrogens last, machine-learned potential, ±0.004 eV)

### C[C@H]1[C@@H](CO)C[C@@](C)(F)C[C@H]1Br

| conformer | shape | energy above the lowest (eV) |
| --- | --- | --- |
| 1 | C2-C3-C4-O5 -167°; C3-C4-O5-H20 -177°; C1 on C2 axial; C4 on C3 equatorial; C8 on C7 axial; F9 on C7 equatorial; Br12 on C11 equatorial | 0.000 |
| 2 | C2-C3-C4-O5 -52°; C3-C4-O5-H20 -68°; C1 on C2 axial; C4 on C3 equatorial; C8 on C7 axial; F9 on C7 equatorial; Br12 on C11 equatorial | 0.001 |
| 3 | C2-C3-C4-O5 -57°; C3-C4-O5-H20 73°; C1 on C2 axial; C4 on C3 equatorial; C8 on C7 axial; F9 on C7 equatorial; Br12 on C11 equatorial | 0.006 |
| 4 | C2-C3-C4-O5 78°; C3-C4-O5-H20 177°; C1 on C2 axial; C4 on C3 equatorial; C8 on C7 axial; F9 on C7 equatorial; Br12 on C11 equatorial | 0.060 |
| 5 | C2-C3-C4-O5 75°; C3-C4-O5-H20 74°; C1 on C2 axial; C4 on C3 equatorial; C8 on C7 axial; F9 on C7 equatorial; Br12 on C11 equatorial | 0.062 |

### OCc1ccc(OC(F)(F)F)nc1

| conformer | shape | energy above the lowest (eV) |
| --- | --- | --- |
| 1 | H14-O1-C2-C3 -60°; O1-C2-C3-C4 -52°; C5-C6-O7-C8 -180°; C6-O7-C8-F9 -180° | 0.000 |
| 2 | H14-O1-C2-C3 174°; O1-C2-C3-C4 -27°; C5-C6-O7-C8 -180°; C6-O7-C8-F9 -62° | 0.034 |
| 3 | H14-O1-C2-C3 -55°; O1-C2-C3-C4 109°; C5-C6-O7-C8 -177°; C6-O7-C8-F9 178° | 0.039 |
| 4 | H14-O1-C2-C3 179°; O1-C2-C3-C4 178°; C5-C6-O7-C8 177°; C6-O7-C8-F9 63° | 0.053 |
| 5 | H14-O1-C2-C3 -60°; O1-C2-C3-C4 -52°; C5-C6-O7-C8 1°; C6-O7-C8-F9 -62° | 0.074 |

### C[S@](=O)[C@H]1CC[C@H]1C(F)F

| conformer | shape | energy above the lowest (eV) |
| --- | --- | --- |
| 1 | C1-S2-C4-C5 69°; C6-C7-C8-F9 174° | 0.000 |
| 2 | C1-S2-C4-C5 175°; C6-C7-C8-F9 173° | 0.066 |
| 3 | C1-S2-C4-C5 169°; C6-C7-C8-F9 177° | 0.080 |
| 4 | C1-S2-C4-C5 176°; C6-C7-C8-F9 59° | 0.103 |
| 5 | C1-S2-C4-C5 63°; C6-C7-C8-F9 30° | 0.122 |

### C[S@](=O)[C@@H]1CC[C@H]1C(F)F

| conformer | shape | energy above the lowest (eV) |
| --- | --- | --- |
| 1 | C1-S2-C4-C5 173°; C6-C7-C8-F9 175° | 0.000 |
| 2 | C1-S2-C4-C5 -79°; C6-C7-C8-F9 49° | 0.049 |
| 3 | C1-S2-C4-C5 -66°; C6-C7-C8-F9 -63° | 0.181 |
| 4 | C1-S2-C4-C5 69°; C6-C7-C8-F9 171° | 0.196 |
| 5 | C1-S2-C4-C5 67°; C6-C7-C8-F9 -69° | 0.202 |

### C#C[C@]1([Si](C)(C)CCO)CCNC[C@@H]([N+](=O)[O-])C1

| conformer | shape | energy above the lowest (eV) |
| --- | --- | --- |
| 1 | C2-C3-Si4-C5 169°; C3-Si4-C7-C8 47°; Si4-C7-C8-O9 58°; C7-C8-O9-H30 -173°; C13-C14-N15-O16 20° | 0.000 |
| 2 | C2-C3-Si4-C5 55°; C3-Si4-C7-C8 158°; Si4-C7-C8-O9 54°; C7-C8-O9-H30 177°; C13-C14-N15-O16 -82° | 0.066 |
| 3 | C2-C3-Si4-C5 48°; C3-Si4-C7-C8 61°; Si4-C7-C8-O9 -179°; C7-C8-O9-H30 -58°; C13-C14-N15-O16 -86° | 0.123 |
| 4 | C2-C3-Si4-C5 48°; C3-Si4-C7-C8 61°; Si4-C7-C8-O9 171°; C7-C8-O9-H30 57°; C13-C14-N15-O16 93° | 0.130 |
| 5 | C2-C3-Si4-C5 53°; C3-Si4-C7-C8 171°; Si4-C7-C8-O9 178°; C7-C8-O9-H30 179°; C13-C14-N15-O16 -83° | 0.131 |

### C(=C/[C@H]1CCCOC1)/[C@@H]1CCCOCC1

| conformer | shape | energy above the lowest (eV) |
| --- | --- | --- |
| 1 | C1-C2-C3-C4 91°; C2-C1-C9-C10 -138°; C2 on C3 axial | 0.000 |
| 2 | C1-C2-C3-C4 0°; C2-C1-C9-C10 -131°; C2 on C3 equatorial | 0.156 |
| 3 | C1-C2-C3-C4 -72°; C2-C1-C9-C10 -115° | 0.209 |
| 4 | C1-C2-C3-C4 128°; C2-C1-C9-C10 -108° | 0.228 |
| 5 | C1-C2-C3-C4 124°; C2-C1-C9-C10 -121° | 0.238 |